Isomers (computed, isolated molecules, 298.15 K):

C5H9NO4 (±1.9 kJ/mol)

isomer: relative enthalpy (kJ/mol)
CN(C)OC(=O)CC(=O)O: 211.5
NC(=O)[C@H]1CO[C@H](OO)C1: 333.7
CCN(CC(=O)O)C(=O)O: 0.0
O=C(O)N(CCO)[C@H]1CO1: 193.9
CN(C)C(C(=O)O)C(=O)O: 67.0
COCN(C(C)=O)C(=O)O: 56.4

C8H16O2 (±0.8 kJ/mol)

CO/C=C\OCC(C)(C)C: 2.7
CO/C=C/OCC(C)(C)C: 0.0

C13H15F3O (±1.1 kJ/mol)

FC(F)(F)[C@H]1CCC[C@H](Cc2ccccc2)O1: 18.9
FC(F)(F)[C@H]1CCC[C@@H](Cc2ccccc2)O1: 0.0

C9H9NS (±0.9 kJ/mol)

S/N=C\C=C/c1ccccc1: 15.4
S/N=C/C=C/c1ccccc1: 0.0
S/N=C\C=C\c1ccccc1: 3.7
S/N=C/C=C\c1ccccc1: 12.0

C10H13NO (±0.9 kJ/mol)

NC[C@H]1C[C@H]1Oc1ccccc1: 0.0
NC[C@H]1C[C@@H]1Oc1ccccc1: 0.1

C13H19N3O (±3 kJ/mol)

CC(C)c1c([C@H](C)N)cc(CO)c2cn[nH]c12: 128.1
c1nncc(CO[C@H]2CC[C@H]3CCCC[C@@H]32)n1: 228.7
O=C(N[C@H]1CC[C@@H]2CCC[C@H]2C1)c1c[nH]cn1: 0.0
O=C(Nc1cccnc1)NC1CCCCCC1: 40.5
C=C[C@H](Cc1nccnn1)C[C@H]1CCCOC1: 294.2